## Conformers of COC(=O)[C@H](O[C@H]1CCC[C@@]1(NN)C(=O)O)c1cnc(C)cn1 (calculated, gas phase, atoms numbered as in the SMILES, hydrogens last, ±0.004 eV)

conformer: shape | ΔE (eV)
- 1: C1-O2-C3-O4 0°; O2-C3-C5-O6 61°; C3-C5-O6-C7 60°; C5-O6-C7-C8 67°; C10-C11-N12-N13 66° | 0.000
- 2: C1-O2-C3-O4 -1°; O2-C3-C5-O6 175°; C3-C5-O6-C7 166°; C5-O6-C7-C8 165°; C10-C11-N12-N13 -53°; hydrogen bond O16-H···O6 1.75 Å | 0.060
- 3: C1-O2-C3-O4 -2°; O2-C3-C5-O6 -67°; C3-C5-O6-C7 -179°; C5-O6-C7-C8 175°; C10-C11-N12-N13 66° | 0.082
- 4: C1-O2-C3-O4 0°; O2-C3-C5-O6 -174°; C3-C5-O6-C7 165°; C5-O6-C7-C8 121°; C10-C11-N12-N13 63° | 0.115
- 5: C1-O2-C3-O4 1°; O2-C3-C5-O6 173°; C3-C5-O6-C7 136°; C5-O6-C7-C8 136°; C10-C11-N12-N13 65° | 0.153